Acidities (calculated, gas phase, 298.15 K, from a machine-learned potential, ±2 kJ/mol):

**CCC1CCC(C(=O)c2nc[nH]n2)NC1**

{"ion_formed": "CCC1CCC(C(=O)c2nc[n-]n2)NC1", "atom": "N", "deprotonation_enthalpy_kj_per_mol": 1379.3}
{"ion_formed": "CCC1CC[C-](C(=O)c2nc[nH]n2)NC1", "atom": "C", "deprotonation_enthalpy_kj_per_mol": 1516.6}
{"ion_formed": "CCC1CCC(C(=O)c2nc[nH]n2)[N-]C1", "atom": "N", "deprotonation_enthalpy_kj_per_mol": 1573.9}

**CCCC(O)C(O)c1cccs1**

{"ion_formed": "CCCC(O)C([O-])c1cccs1", "atom": "O", "deprotonation_enthalpy_kj_per_mol": 1477.0}
{"ion_formed": "CCCC([O-])C(O)c1cccs1", "atom": "O", "deprotonation_enthalpy_kj_per_mol": 1488.3}

**Cc1ccc(OC(=O)CC(=O)O)cc1**

{"ion_formed": "Cc1ccc(OC(=O)[CH-]C(=O)O)cc1", "atom": "C", "deprotonation_enthalpy_kj_per_mol": 1381.9}
{"ion_formed": "Cc1ccc(OC(=O)CC(=O)[O-])cc1", "atom": "O", "deprotonation_enthalpy_kj_per_mol": 1391.4}